Electron affinities of radicals, computed (gas phase, 298.15 K, ±0.5 kcal/mol):

radical	anion	electron affinity (kcal/mol)
CP(C)[N]Cn1nccc1CC1CCCCCC2(C)CCCNC12	CP(C)[N-]Cn1nccc1CC1CCCCCC2(C)CCCNC12	47.4
CP(C)NCn1nccc1CC1CCCCCC2(C)CCC[N]C12	CP(C)NCn1nccc1CC1CCCCCC2(C)CCC[N-]C12	35.9
[C]#CC1CCCC(CC)N1	[C-]#CC1CCCC(CC)N1	70.3
C#CC1CCCC(CC)[N]1	C#CC1CCCC(CC)[N-]1	28.3
[CH2]C(=O)NCC(=O)C(C)=O	[CH2-]C(=O)NCC(=O)C(C)=O	51.4
CC(=O)[N]CC(=O)C(C)=O	CC(=O)[N-]CC(=O)C(C)=O	76.9
CC(=O)N[CH]C(=O)C(C)=O	CC(=O)N[CH-]C(=O)C(C)=O	52.5
[CH2]C(=O)C(=O)CNC(C)=O	[CH2-]C(=O)C(=O)CNC(C)=O	65.5